## Calculated enthalpies of isomers (gas phase, 298.15 K)

### C12H12O4 (±0.011 eV)

isomer: relative enthalpy (eV)
O=C(O)C/C=C/c1cccc(CC(=O)O)c1: 0.000
O=C(O)C/C=C\c1cccc(CC(=O)O)c1: 0.054

### C15H24N4O3S2 (±0.015 eV)

CNc1nnsc1S(=O)(=O)N[C@@]12CC[C@H](C(C)(C)CC(C)=O)[C@@H]1C2: 0.000
CNc1nnsc1S(=O)(=O)N[C@@]12CC[C@@H](C(C)(C)CC(C)=O)[C@@H]1C2: 0.036

### C15H22N2O3 (±0.013 eV)

C#C[C@@H](C)[C@H](OC)[C@@H](C)[C@](C)(NN)c1coc(C=O)c1: 0.000
C#C[C@@H](C)[C@@H](OC)[C@H](C)[C@](C)(NN)c1coc(C=O)c1: 0.077
C#C[C@@H](C)[C@@H](OC)[C@@H](C)[C@@](C)(NN)c1coc(C=O)c1: 0.085
C#C[C@@H](C)[C@@H](OC)[C@H](C)[C@@](C)(NN)c1coc(C=O)c1: 0.093

### C5H8O2 (±0.007 eV)

CC(=O)[C@@H]1O[C@H]1C: 0.000
CC(=O)[C@@H]1O[C@@H]1C: 0.082

### C11H17ClOS (±0.01 eV)

O=C[C@@]12CCSC[C@@H]1CC[C@H](Cl)CC2: 0.000
O=C[C@@]12CCSC[C@@H]1CC[C@@H](Cl)CC2: 0.011
O=C[C@@]12CCSC[C@H]1CC[C@H](Cl)CC2: 0.102
O=C[C@@]12CCSC[C@H]1CC[C@@H](Cl)CC2: 0.183

### C7H12O3S2 (±0.02 eV)

C=C[C@@H](OC(=O)C[S@](C)=O)SC: 0.000
C=C[C@@H](O/C=C/S(C)(=O)=O)SC: 0.746
C=C[C@@H](O/C=C\SC)S(C)(=O)=O: 0.843
C=C(CO/C=C\SC)S(C)(=O)=O: 0.845
C=C[C@@H](O/C=C/[S@](C)=O)[S@@](C)=O: 2.043